Weakest bonds of unstable molecules (calculated, gas phase, 298.15 K, ±2 kJ/mol)

{"molecule": "CC(OO)c1ccc(Cl)cc1", "weakest_bond": "O-O", "bond_dissociation_enthalpy_kj_per_mol": 192.3}
{"molecule": "CC(=O)CC(=O)OO[N+](=O)[O-]", "weakest_bond": "N-O", "bond_dissociation_enthalpy_kj_per_mol": 117.1}